Calculated positions (Å) and forces (eV/Å, ±0.009), distorted molecules. Atoms in the order of the SMILES, hydrogens last

**C=CCC(=O)O[C@H](C)CCF**

Energy above the relaxed shape: 0.160 eV

24
positions, forces
C -3.703 -2.195 0.269 0.003 0.016 -0.017
C -2.856 -1.475 1.001 0.005 0.014 -0.021
C -2.096 -0.304 0.467 -0.007 -0.014 0.017
C -0.613 -0.407 0.728 -0.017 -0.008 0.015
O -0.092 -1.181 1.487 -0.020 -0.027 0.026
O 0.057 0.511 0.009 0.131 -0.033 -0.001
C 1.494 0.536 0.182 0.730 -2.261 0.125
C 1.846 1.286 1.448 0.038 -0.081 -0.006
C 2.045 1.205 -1.060 -0.006 -0.069 0.002
C 1.763 0.439 -2.328 0.020 -0.040 0.017
F 2.403 -0.795 -2.277 -0.005 0.016 -0.020
H -3.878 -1.969 -0.775 0.001 0.001 0.010
H -4.241 -3.029 0.693 -0.009 -0.016 0.007
H -2.684 -1.729 2.038 0.005 -0.005 0.017
H -2.260 -0.177 -0.602 -0.001 0.004 -0.017
H -2.427 0.623 0.945 0.001 -0.001 0.001
H 1.873 -0.598 0.251 -0.831 2.510 -0.158
H 2.929 1.315 1.571 -0.024 -0.003 -0.001
H 1.415 0.794 2.316 0.001 0.005 0.003
H 1.477 2.310 1.394 -0.011 -0.009 -0.011
H 1.613 2.205 -1.153 -0.010 -0.011 0.012
H 3.123 1.321 -0.946 0.016 -0.001 0.010
H 2.143 0.966 -3.201 0.001 0.010 -0.008
H 0.699 0.249 -2.450 -0.011 0.002 -0.003

**C[S@](=O)C/C(Cl)=N\O**

Energy above the relaxed shape: 0.160 eV

14
positions, forces
C 0.392 0.492 1.628 1.071 -2.105 -0.494
S 0.573 1.599 0.228 0.049 -0.068 -0.038
O -0.312 2.755 0.481 -0.017 -0.009 0.024
C -0.341 0.558 -0.972 0.017 -0.005 -0.021
C 0.399 -0.678 -1.337 -0.019 0.013 0.013
Cl 1.752 -0.484 -2.384 0.000 -0.001 0.000
N 0.168 -1.872 -0.954 -0.013 -0.010 0.003
O -0.933 -1.919 -0.090 0.017 0.051 -0.022
H 0.888 0.977 2.466 0.044 -0.077 -0.009
H 0.914 -0.557 1.387 -1.159 2.351 0.547
H -0.669 0.365 1.834 0.020 -0.087 -0.020
H -1.310 0.330 -0.536 -0.001 -0.002 0.004
H -0.455 1.202 -1.842 -0.001 0.002 0.006
H -1.019 -2.861 0.068 -0.007 -0.052 0.005

**CO[C@H](CO)CC(=O)O**

Energy above the relaxed shape: 5.617 eV

19
positions, forces
C -2.247 -0.730 -0.277 0.167 1.273 7.047
O -1.288 0.158 0.379 3.826 -0.557 -1.247
C 0.288 -0.260 -0.064 -7.810 -7.652 5.221
C 0.517 -1.340 0.998 4.968 -1.524 3.774
O 0.606 -0.699 2.400 6.207 -4.627 -3.155
C 1.135 0.780 0.028 3.984 1.976 -6.579
C 0.688 1.498 -1.376 3.283 4.979 2.352
O 0.141 1.309 -2.403 -1.148 -2.327 -0.299
O 1.299 2.770 -1.251 -0.797 -0.377 -0.795
H -2.011 -0.791 -1.224 0.206 0.242 -5.192
H -3.030 -0.061 0.168 -0.842 -1.757 -1.578
H -2.160 -1.766 0.146 -0.549 0.860 -0.012
H 0.065 -0.927 -0.863 0.542 0.781 -1.967
H 0.086 -2.361 1.211 -0.920 1.561 -1.193
H 1.770 -1.889 0.851 -3.216 2.103 0.240
H -0.129 -0.257 2.486 -6.302 3.616 0.600
H 1.233 1.417 0.884 -0.052 0.082 0.086
H 2.165 0.262 -0.432 -1.947 1.705 1.732
H 1.047 3.221 -2.096 0.397 -0.358 0.963

**N#CCCC(=O)OCOc1ccccc1**

Energy above the relaxed shape: 0.370 eV

26
positions, forces
N 2.381 2.943 -4.719 0.002 0.004 -0.009
C 2.552 2.535 -3.652 -0.001 -0.005 0.000
C 2.730 2.021 -2.295 0.006 0.029 0.036
C 1.390 1.901 -1.578 0.001 0.019 -0.019
C 1.571 1.376 -0.181 -0.026 -0.018 0.032
O 2.620 1.059 0.310 -0.013 -0.003 0.037
O 0.380 1.312 0.455 -0.061 0.055 -0.136
C 0.404 0.723 1.756 -5.283 -1.590 -2.924
O 0.390 -0.661 1.692 -0.084 -0.076 -0.011
C -0.799 -1.275 1.376 -0.011 -0.030 -0.003
C -0.834 -2.650 1.595 0.016 0.043 0.002
C -1.988 -3.360 1.309 -0.019 -0.051 -0.006
C -3.112 -2.710 0.804 0.023 -0.002 0.015
C -3.062 -1.342 0.584 -0.021 0.016 -0.003
C -1.907 -0.612 0.861 0.025 -0.037 0.009
H 3.224 1.053 -2.343 0.000 -0.016 -0.002
H 3.394 2.688 -1.748 -0.009 -0.009 -0.010
H 0.719 1.227 -2.110 -0.012 -0.006 -0.002
H 0.882 2.864 -1.524 0.005 -0.009 -0.005
H -0.479 1.112 2.257 -0.063 -0.018 -0.026
H 1.213 0.967 2.201 5.529 1.660 3.039
H 0.045 -3.134 1.994 -0.002 -0.004 -0.004
H -2.012 -4.427 1.484 -0.001 0.023 -0.001
H -4.011 -3.266 0.584 -0.004 0.001 -0.007
H -3.923 -0.826 0.182 0.002 -0.003 0.002
H -1.878 0.445 0.651 -0.003 0.025 -0.005

**CN(C)/C=C/C=C\C=C/N**

Energy above the relaxed shape: 1.021 eV

24
positions, forces
C -1.388 2.563 -0.824 -0.021 0.053 0.013
N -0.301 2.209 -1.704 0.026 -0.026 0.014
C -0.541 2.504 -3.102 -0.022 -0.012 -0.003
C 0.356 1.024 -1.445 0.042 0.004 -0.064
C 0.207 0.227 -0.365 -0.066 -0.015 0.111
C 1.039 -0.938 -0.173 0.325 -0.377 -0.030
C 0.978 -1.806 0.865 2.451 -2.855 -0.140
C 0.059 -1.736 1.978 0.271 -0.326 0.025
C 0.059 -2.580 3.029 0.032 -0.076 0.047
N 0.895 -3.678 3.202 -0.018 0.035 0.054
H -1.035 2.593 0.206 -0.001 0.000 -0.009
H -1.751 3.553 -1.092 0.006 -0.030 0.007
H -2.222 1.852 -0.885 -0.009 -0.014 -0.001
H 0.355 2.284 -3.677 0.005 -0.002 -0.005
H -1.372 1.918 -3.515 0.013 0.010 0.008
H -0.773 3.562 -3.215 0.002 0.004 -0.005
H 1.091 0.761 -2.198 -0.011 0.005 0.012
H -0.537 0.462 0.382 -0.009 0.008 0.004
H 1.779 -1.126 -0.943 -0.020 0.023 0.008
H 1.884 -2.886 0.835 -2.963 3.551 0.039
H -0.696 -0.963 1.981 0.026 0.018 -0.071
H -0.685 -2.465 3.805 0.008 0.004 -0.010
H 1.760 -3.644 2.689 -0.036 0.018 -0.019
H 1.047 -3.937 4.161 -0.032 0.000 0.017

**C=CCC[C@H](C=C)c1ccncc1**

Energy above the relaxed shape: 0.653 eV

28
positions, forces
C -2.821 -1.008 -1.324 -0.002 0.010 0.005
C -2.548 0.294 -1.250 -0.022 0.005 0.004
C -1.240 0.910 -1.637 -0.001 -0.026 0.018
C -0.572 1.641 -0.471 0.040 0.059 0.006
C -0.241 0.723 0.714 0.308 -0.063 0.178
C 0.273 1.542 1.870 2.231 0.636 2.240
C 1.444 1.435 2.634 -3.323 -6.163 -8.326
C 0.684 -0.402 0.329 0.008 -0.043 0.003
C 0.389 -1.718 0.668 0.015 0.010 -0.010
C 1.264 -2.734 0.300 -0.020 -0.015 0.010
N 2.396 -2.530 -0.377 0.012 -0.001 -0.007
C 2.677 -1.263 -0.698 -0.019 -0.011 0.012
C 1.868 -0.183 -0.371 0.023 0.011 0.001
H -3.783 -1.401 -1.028 -0.006 0.002 -0.003
H -2.086 -1.713 -1.690 0.010 -0.002 0.004
H -3.308 0.973 -0.872 0.017 -0.016 -0.011
H -1.401 1.627 -2.445 0.001 0.007 0.001
H -0.574 0.136 -2.023 -0.001 0.002 -0.001
H -1.232 2.436 -0.114 -0.001 -0.005 0.003
H 0.341 2.131 -0.818 -0.025 -0.009 0.008
H -1.184 0.267 1.036 0.023 0.022 0.035
H -0.379 2.358 2.165 -0.221 0.045 -0.121
H 2.097 0.558 2.287 -0.602 1.526 1.003
H 1.681 2.008 3.355 1.547 3.992 4.948
H -0.517 -1.954 1.209 -0.014 -0.007 0.007
H 1.044 -3.762 0.559 0.007 0.022 -0.009
H 3.596 -1.107 -1.248 0.012 0.005 0.002
H 2.168 0.815 -0.661 0.003 0.008 0.001

**COC1=CCC[C@H]1c1ccc(OC)cc1**

Energy above the relaxed shape: 1.941 eV

31
positions, forces
C 3.697 0.540 0.948 -0.011 0.003 -0.003
O 2.293 0.377 1.025 -0.045 -0.014 0.006
C 1.578 1.453 0.641 0.525 0.731 0.316
C 1.992 2.657 0.228 0.054 0.047 -0.004
C 0.814 3.566 -0.003 0.043 0.061 0.037
C -0.378 2.591 -0.035 0.109 0.564 0.067
C 0.079 1.332 0.735 2.259 3.458 0.275
C -0.294 0.196 0.044 -8.007 -6.598 6.326
C -1.398 -0.707 0.902 2.037 1.212 -2.253
C -1.945 -1.883 0.385 0.389 1.364 1.005
C -1.557 -2.317 -0.876 0.907 0.215 -1.364
O -2.021 -3.445 -1.481 -0.066 -0.034 0.083
C -2.968 -4.207 -0.761 -0.006 -0.032 0.017
C -0.624 -1.576 -1.607 -1.108 -1.205 0.461
C -0.097 -0.414 -1.078 2.785 0.834 -3.882
H 4.136 -0.398 1.274 -0.014 0.012 -0.007
H 4.026 1.351 1.600 0.004 -0.001 0.004
H 4.002 0.757 -0.077 -0.003 -0.003 0.000
H 3.020 2.978 0.143 -0.014 -0.009 -0.050
H 0.718 4.287 0.814 0.001 0.020 -0.004
H 0.892 4.141 -0.926 -0.004 0.003 -0.002
H -0.579 2.303 -1.066 -0.001 0.019 0.031
H -1.293 3.014 0.376 0.009 -0.016 -0.001
H -0.205 1.405 1.790 -0.198 -0.487 -0.233
H -1.702 -0.377 1.888 0.113 0.132 -0.019
H -2.661 -2.436 0.974 -0.010 0.006 0.053
H -3.871 -3.628 -0.560 -0.017 -0.014 0.000
H -2.552 -4.566 0.183 -0.015 -0.014 -0.010
H -3.215 -5.055 -1.391 -0.001 0.008 0.003
H -0.329 -1.937 -2.582 0.027 0.085 0.057
H 0.632 0.148 -1.651 0.259 -0.354 -0.910

**Cc1ccc([C@H]2NC(=O)[C@@H]2Br)cc1**

Energy above the relaxed shape: 5.991 eV

23
positions, forces
C 2.477 3.018 -0.307 -3.231 0.199 0.085
C 1.570 1.820 -0.203 -0.696 -4.406 1.474
C 0.263 1.816 0.560 7.344 -12.099 -6.187
C -0.488 0.558 0.450 2.106 4.223 0.921
C -0.057 -0.690 0.030 6.408 10.903 0.023
C -0.734 -1.731 0.195 -8.699 -12.080 2.195
N -1.740 -1.787 1.382 -0.093 0.025 -5.772
C -2.886 -2.018 0.568 8.174 0.883 -0.260
O -3.946 -2.046 0.934 -8.290 -0.815 1.791
C -2.184 -1.958 -0.811 2.093 4.766 4.687
Br -2.197 -3.274 -1.941 -0.220 -3.190 -2.730
C 1.264 -0.710 -0.345 3.777 -0.566 -4.691
C 2.059 0.426 -0.732 -1.086 3.181 2.907
H 3.447 2.734 -0.569 1.722 -0.139 0.503
H 2.250 3.758 0.519 0.910 -0.879 -1.013
H 2.078 3.389 -1.236 0.044 1.190 -0.456
H -0.061 2.658 0.647 -4.457 9.300 2.181
H -1.301 0.793 1.026 -2.959 -0.863 0.855
H -0.182 -2.695 0.177 -0.257 0.641 -0.320
H -1.612 -1.879 2.335 0.324 -0.148 1.955
H -2.340 -0.934 -1.220 -0.096 -0.882 -0.132
H 1.683 -1.673 -0.846 -0.771 1.268 1.455
H 3.144 0.427 -1.121 -2.046 -0.510 0.531